Effects of one substituent (computed, gas phase, 298.15 K, from a machine-learned potential, ±0.5 kcal/mol)

Bond dissociation enthalpy:

substituent: molecule, product, bond dissociation enthalpy (kcal/mol)
tert-butyl: CC(C)(C)n1ccnn1, CC(C)(C)n1[c]cnn1 + [H], 120.0
4-methoxyphenyl: COc1ccc(-n2ccnn2)cc1, COc1ccc(-n2[c]cnn2)cc1 + [H], 120.3
phenyl: c1ccc(-n2ccnn2)cc1, [c]1cnnn1-c1ccccc1 + [H], 120.3
4-chlorophenyl: Clc1ccc(-n2ccnn2)cc1, Clc1ccc(-n2[c]cnn2)cc1 + [H], 120.4
4-nitrophenyl: O=[N+]([O-])c1ccc(-n2ccnn2)cc1, O=[N+]([O-])c1ccc(-n2[c]cnn2)cc1 + [H], 120.5
dihydroxyboryl: OB(O)n1ccnn1, OB(O)n1[c]cnn1 + [H], 121.4
methylthio: CSn1ccnn1, CSn1[c]cnn1 + [H], 121.5
fluoromethyl: FCn1ccnn1, FCn1[c]cnn1 + [H], 121.6
chloromethyl: ClCn1ccnn1, ClCn1[c]cnn1 + [H], 121.7
amino: Nn1ccnn1, Nn1[c]cnn1 + [H], 122.1
ethynyl: C#Cn1ccnn1, C#Cn1[c]cnn1 + [H], 122.4
hydroxy: On1ccnn1, On1[c]cnn1 + [H], 122.8

methylthio: CSC(CO)CC(F)(F)F, CS[CH]CC(F)(F)F + [CH2]O, 78.8
mercapto: OCC(S)CC(F)(F)F, [CH2]O + FC(F)(F)C[CH]S, 80.8
amino: NC(CO)CC(F)(F)F, N[CH]CC(F)(F)F + [CH2]O, 81.1
tert-butyl: CC(C)(C)C(CO)CC(F)(F)F, CC(C)(C)[CH]CC(F)(F)F + [CH2]O, 82.7
methyl: CC(CO)CC(F)(F)F, C[CH]CC(F)(F)F + [CH2]O, 85.2
propargyl: C#CCC(CO)CC(F)(F)F, C#CC[CH]CC(F)(F)F + [CH2]O, 86.4
trifluoromethoxy: OCC(CC(F)(F)F)OC(F)(F)F, [CH2]O + FC(F)(F)C[CH]OC(F)(F)F, 86.8
2-oxopropyl: CC(=O)CC(CO)CC(F)(F)F, CC(=O)C[CH]CC(F)(F)F + [CH2]O, 87.2
H: OCCCC(F)(F)F, [CH2]O + [CH2]CC(F)(F)F, 87.7
fluoro: OCC(F)CC(F)(F)F, [CH2]O + F[CH]CC(F)(F)F, 89.0

Proton affinity:

substituent: molecule, product, proton affinity (kcal/mol)
trifluoromethyl: CC(=O)c1cc(C(F)(F)F)no1, CC(=O)c1cc(C(F)(F)F)[nH+]o1, 189.9
carbamoyl: CC(=O)c1cc(C(N)=O)no1, CC(=O)c1cc(C(N)=O)[nH+]o1, 197.7
acetyl: CC(=O)c1cc(C(C)=O)on1, CC(=O)c1cc(C(C)=O)o[nH+]1, 197.9
H: CC(=O)c1ccno1, CC(=O)c1cc[nH+]o1, 198.7
methoxy: COc1cc(C(C)=O)on1, COc1cc(C(C)=O)o[nH+]1, 205.3
methylthio: CSc1cc(C(C)=O)on1, CSc1cc(C(C)=O)o[nH+]1, 205.3
ethyl: CCc1cc(C(C)=O)on1, CCc1cc(C(C)=O)o[nH+]1, 206.1
isopropyl: CC(=O)c1cc(C(C)C)no1, CC(=O)c1cc(C(C)C)[nH+]o1, 207.3
hydroxymethyl: CC(=O)c1cc(CO)no1, CC(=O)c1cc(CO)[nH+]o1, 207.4
tert-butyl: CC(=O)c1cc(C(C)(C)C)no1, CC(=O)c1cc(C(C)(C)C)[nH+]o1, 209.1
benzyl: CC(=O)c1cc(Cc2ccccc2)no1, CC(=O)c1cc(Cc2ccccc2)[nH+]o1, 210.3
dimethylamino: CC(=O)c1cc(N(C)C)no1, CC(=O)c1cc(N(C)C)[nH+]o1, 216.6